Torsional profiles (calculated, isolated molecules, the rest relaxed at each angle, atoms numbered as in the SMILES, hydrogens last, ±0.1 kcal/mol):

C#C[C@@H](Cl)CC:

C2-C3-C5-C6 angle (degrees)	energy (kcal/mol)
-120	5.8
-60	0.1
0	5.0
60	0.0
120	4.0
180	0.1

C#C/C=C(/O)C[SiH3]:

C3-C4-C6-Si7 angle (degrees)	energy (kcal/mol)
-120	0.3
-60	2.1
0	3.5
60	2.1
120	0.3
180	2.5

C=Cc1cc(-c2ccco2)[nH]n1:

C1-C2-C3-C4 angle (degrees)	energy (kcal/mol)
-120	3.5
-60	3.3
0	0.0
60	3.3
120	3.5
180	0.9